Isomers (calculated, gas phase, 298.15 K)

C13H25NO3 (±0.03 eV)

isomer	ΔH relative to the lowest isomer listed (eV)
CC(=O)OC[C@H](C(=O)NCC(C)(C)C)C(C)C	0.000
CC(=O)N[C@H](CO)[C@H]1CCC[C@@H]([C@H](C)CO)C1	0.740
CCO[C@H]1CCC[C@@H](NC(C)=O)C[C@@H]1OCC	1.384
CC[C@H](C)[C@]1(NC(C)=O)COCCC[C@H]1CO	1.429
O[C@H]1COCN[C@H]1CCCC[C@H]1CCCCO1	1.990
CO[C@H]1CC[C@H](CN[C@H]2CCC[C@@H](C)O2)OC1	2.263

C11H8N4O (±0.03 eV)

isomer	ΔH relative to the lowest isomer listed (eV)
c1cc2cnc(Cc3cocn3)nc2cn1	0.000
c1cc(Oc2nc[nH]n2)c2cnccc2c1	0.054
c1cc2nccc(Cc3ncno3)c2cn1	0.575
C#CC(=O)c1ncnc2c(NC)ccnc12	1.618
ON(C#Cc1ccncn1)c1ccccn1	3.213

C6H12NO3P (±0.009 eV)

isomer	ΔH relative to the lowest isomer listed (eV)
CP(C)[C@H]1COC[C@@H]1[N+](=O)[O-]	0.000
CP(C)[C@H]1COC[C@H]1[N+](=O)[O-]	0.024

C16H19FO (±0.03 eV)

isomer	ΔH relative to the lowest isomer listed (eV)
C=C[C@H](CC(C)=O)C[C@@H](C=C)c1ccc(F)cc1	0.000
C=C[C@H](OC/C=C/c1ccc(F)cc1)C1CCC1	1.205

C11H18O (±0.01 eV)

isomer	ΔH relative to the lowest isomer listed (eV)
C=C[C@H](O/C=C/C(=C)C)C(C)C	0.000
C=C[C@H](O/C=C\C(=C)C)C(C)C	0.035

C10H7FN2O2S (±0.011 eV)

isomer	ΔH relative to the lowest isomer listed (eV)
CC(=O)c1ccc2sc(/C=N/O)nc2c1F	0.000
CC(=O)c1ccc2sc(/C=N\O)nc2c1F	0.032

C10H17NO3 (±0.01 eV)

isomer	ΔH relative to the lowest isomer listed (eV)
O=C[C@H]1CC[C@H](C=O)C[C@@H](NO)CC1	0.000
O=C[C@H]1CC[C@H](C=O)C[C@H](NO)CC1	0.072
O=C[C@H]1CC[C@@H](C=O)C[C@H](NO)CC1	0.104
O=C[C@H]1CC[C@@H](C=O)C[C@@H](NO)CC1	0.108

C13H20F2N4O2 (±0.013 eV)

isomer	ΔH relative to the lowest isomer listed (eV)
CC(C)(C)ON[C@H]1C[C@@H](N)[C@@H]1Oc1cc(C(F)F)cnn1	0.000
CC(C)(C)ON[C@H]1C[C@H](N)[C@@H]1Oc1cc(C(F)F)cnn1	0.069
CC(C)(C)ON[C@H]1C[C@@H](N)[C@H]1Oc1cc(C(F)F)cnn1	0.084
CC(C)(C)ON[C@H]1C[C@H](N)[C@H]1Oc1cc(C(F)F)cnn1	0.128